Calculated positions (Å) and forces (eV/Å, ±0.009), a distorted molecule. Atoms in the order of the SMILES, hydrogens last

## O=C(O)C[C@H]1C=C(Cc2ccccc2)C1

Energy above the relaxed shape: 2.894 eV

atom,x (Å),y (Å),z (Å),Fx (eV/Å),Fy (eV/Å),Fz (eV/Å)
O1,3.840,-0.724,-2.945,0.576,0.486,1.720
C2,2.773,-0.394,-3.373,0.745,-1.533,-1.437
O3,2.574,-0.643,-4.685,-2.814,1.160,-0.375
C4,1.542,0.133,-2.696,-0.032,-2.501,1.285
C5,1.745,0.241,-1.164,5.102,2.205,-2.392
C6,0.650,0.645,-0.360,-2.180,-3.088,2.392
C7,0.588,-0.557,0.331,3.083,2.522,-2.539
C8,-0.139,-1.071,1.424,-3.398,-2.354,1.343
C9,-1.340,-0.212,1.881,-1.026,-4.892,-5.312
C10,-1.181,0.804,2.648,6.309,0.485,3.804
C11,-2.150,1.573,2.967,-8.027,6.771,2.946
C12,-3.475,1.493,2.402,3.828,-2.655,-0.576
C13,-3.648,0.419,1.508,-1.247,2.968,1.564
C14,-2.632,-0.373,1.277,4.535,-5.459,-3.197
C15,1.919,-1.056,-0.397,-1.959,-1.839,0.438
H16,3.333,-0.975,-5.127,1.287,-0.410,0.061
H17,0.709,-0.635,-2.903,1.051,1.285,0.127
H18,1.339,1.050,-3.158,-0.739,1.358,-0.529
H19,2.713,0.940,-0.976,-1.884,-1.357,-0.626
H20,-0.044,1.424,-0.338,-0.661,1.410,-0.153
H21,0.465,-1.276,2.286,0.663,0.004,0.456
H22,-0.515,-2.113,1.110,0.285,1.272,0.515
H23,-0.243,0.916,3.234,-0.395,0.039,-0.762
H24,-2.127,2.398,3.772,0.702,-1.349,-1.359
H25,-4.249,2.142,2.557,-1.543,1.666,0.803
H26,-4.542,0.325,1.003,-1.796,-0.371,-0.943
H27,-2.642,-1.285,0.423,-0.401,2.532,2.446
H28,2.792,-1.198,0.257,-0.262,0.355,-0.331
H29,1.778,-2.019,-0.997,0.196,1.286,0.631

Bond to hydrogen, length, relaxed length, force on H away from its neighbour:
O3–H16 0.939 0.965 1.157
C4–H17 1.152 1.093 -1.640
C4–H18 1.047 1.091 1.567
C5–H19 1.209 1.090 -2.391
C6–H20 1.044 1.081 1.489
C8–H21 1.072 1.093 0.739
C8–H22 1.151 1.093 -1.385
C10–H23 1.112 1.083 -0.731
C11–H24 1.153 1.081 -1.900
C12–H25 1.022 1.081 2.349
C13–H26 1.031 1.081 2.053
C14–H27 1.249 1.083 -3.517
C15–H28 1.100 1.090 -0.451
C15–H29 1.143 1.091 -1.438